Conformers of CN(C)/C=C(/CO)C1CC1 (calculated, gas phase, atoms numbered as in the SMILES, hydrogens last, machine-learned potential, ±0.1 kcal/mol)

{"conformer": "1", "shape": "C1-N2-C4-C5 -52°; C4-C5-C6-O7 -112°; C5-C6-O7-H20 54°; C4-C5-C8-C9 -42°", "relative_energy_kcal_per_mol": 0.00}
{"conformer": "2", "shape": "C1-N2-C4-C5 -152°; C4-C5-C6-O7 108°; C5-C6-O7-H20 -54°; C4-C5-C8-C9 -98°", "relative_energy_kcal_per_mol": 0.70}
{"conformer": "3", "shape": "C1-N2-C4-C5 -51°; C4-C5-C6-O7 108°; C5-C6-O7-H20 169°; C4-C5-C8-C9 -44°", "relative_energy_kcal_per_mol": 1.95}
{"conformer": "4", "shape": "C1-N2-C4-C5 149°; C4-C5-C6-O7 -107°; C5-C6-O7-H20 -167°; C4-C5-C8-C9 -56°", "relative_energy_kcal_per_mol": 2.55}
{"conformer": "5", "shape": "C1-N2-C4-C5 3°; C4-C5-C6-O7 -19°; C5-C6-O7-H20 -63°; C4-C5-C8-C9 128°", "relative_energy_kcal_per_mol": 3.19}